Isomers (calculated, isolated molecules, 298.15 K):

**C8H13NS (±1.9 kJ/mol)**

isomer                   ΔH relative to the lowest isomer listed (kJ/mol)
C=C[C@@H](S)N/C=C\C1CC1  243.9
CC(C)c1ccc(CN)s1         39.6
CC(C)(C)c1cscc1N         28.8
CC(C)(C)c1ccc(N)s1       28.1
CC(C)(C)c1ccc(S)[nH]1    24.3
Cc1nc(C(C)(C)C)cs1       0.0

**C8H14O3 (±0.9 kJ/mol)**

isomer                        ΔH relative to the lowest isomer listed (kJ/mol)
CC(=O)O[C@@H]1CC[C@@H](CO)C1  2.3
CC(=O)O[C@@H]1CC[C@H](CO)C1   0.0